**Computed conformers (isolated molecules, atoms numbered as in the SMILES, hydrogens last, machine-learned potential, ±0.4 kJ/mol)**

S=C(CS)c1ccc(Cl)cc1:

conformer: shape, relative energy (kJ/mol)
1: S1-C2-C3-S4 -97°; C2-C3-S4-H14 60°; S1-C2-C5-C6 171°, 0.0
2: S1-C2-C3-S4 -109°; C2-C3-S4-H14 -64°; S1-C2-C5-C6 -160°, 3.3
3: S1-C2-C3-S4 -93°; C2-C3-S4-H14 -167°; S1-C2-C5-C6 -15°, 8.8

c1ccc(S[C@]23CCCC[C@H]2CNc2ncnnc23)cc1:

1: C3-C4-S5-C6 -93°; C4-S5-C6-C7 -173°; S5 on C6 axial; C19 on C6 equatorial; C12 on C11 axial, 0.0
2: C3-C4-S5-C6 -67°; C4-S5-C6-C7 -25°; S5 on C6 axial; C19 on C6 equatorial; C12 on C11 axial, 5.7
3: C3-C4-S5-C6 92°; C4-S5-C6-C7 -66°, 10.6
4: C3-C4-S5-C6 -93°; C4-S5-C6-C7 54°, 16.5

N[C@]1(SC[C@H]2C[C@H](CCOB(O)O)CCCS2)CCCNC1:

1: H23-N1-C2-S3 -155°; N1-C2-S3-C4 62°; C2-S3-C4-C5 -126°; S3-C4-C5-C6 68°; C6-C7-C8-C9 52°; N1 on C2 axial; S3 on C2 equatorial, 0.0
2: H23-N1-C2-S3 -165°; N1-C2-S3-C4 -61°; C2-S3-C4-C5 152°; S3-C4-C5-C6 59°; C6-C7-C8-C9 168°; N1 on C2 axial; S3 on C2 equatorial, 14.7
3: H23-N1-C2-S3 159°; N1-C2-S3-C4 69°; C2-S3-C4-C5 -66°; S3-C4-C5-C6 -180°; C6-C7-C8-C9 77°; N1 on C2 axial; S3 on C2 equatorial, 22.6
4: H23-N1-C2-S3 -64°; N1-C2-S3-C4 -60°; C2-S3-C4-C5 151°; S3-C4-C5-C6 59°; C6-C7-C8-C9 169°; N1 on C2 axial; S3 on C2 equatorial, 22.6
5: H23-N1-C2-S3 91°; N1-C2-S3-C4 -51°; C2-S3-C4-C5 178°; S3-C4-C5-C6 -67°; C6-C7-C8-C9 61°; N1 on C2 axial; S3 on C2 equatorial, 39.2

N[C@]1(SC[C@@H]2C[C@@H](CCOB(O)O)CCCS2)CCCNC1:

1: H23-N1-C2-S3 -71°; N1-C2-S3-C4 53°; C2-S3-C4-C5 165°; S3-C4-C5-C6 -68°; C6-C7-C8-C9 -67°; hydrogen bond O13-H···N21 2.05 Å, 0.0
2: H23-N1-C2-S3 60°; N1-C2-S3-C4 57°; C2-S3-C4-C5 98°; S3-C4-C5-C6 -175°; C6-C7-C8-C9 -170°; N1 on C2 axial; S3 on C2 equatorial, 11.0
3: H23-N1-C2-S3 58°; N1-C2-S3-C4 66°; C2-S3-C4-C5 142°; S3-C4-C5-C6 60°; C6-C7-C8-C9 -62°, 12.8

O=CC[C@]1(Oc2nncs2)C[C@@H](CC(=O)c2cncnc2F)[C@@H]1F:

1: O1-C2-C3-C4 6°; C2-C3-C4-O5 65°; C3-C4-O5-C6 -175°; C4-O5-C6-N7 -11°; C11-C12-C13-C14 -69°, 0.0
2: O1-C2-C3-C4 -160°; C2-C3-C4-O5 -59°; C3-C4-O5-C6 -75°; C4-O5-C6-N7 1°; C11-C12-C13-C14 -70°, 2.5
3: O1-C2-C3-C4 125°; C2-C3-C4-O5 -46°; C3-C4-O5-C6 -71°; C4-O5-C6-N7 -5°; C11-C12-C13-C14 162°, 3.6
4: O1-C2-C3-C4 120°; C2-C3-C4-O5 -45°; C3-C4-O5-C6 -70°; C4-O5-C6-N7 -9°; C11-C12-C13-C14 -179°, 4.8

FC(F)(F)[C@H](c1ccccc1)[C@]12CC[C@@H]3NCO[C@@H]3[C@@H]1NCO2:

1: F1-C2-C5-C6 82°; C2-C5-C6-C7 122°; C2-C5-C12-C13 -48°; C5 on C12 axial; O23 on C12 equatorial; N16 on C15 equatorial; O18 on C19 axial; N21 on C20 equatorial, 0.0
2: F1-C2-C5-C6 -36°; C2-C5-C6-C7 -57°; C2-C5-C12-C13 -38°, 15.8
3: F1-C2-C5-C6 -34°; C2-C5-C6-C7 -57°; C2-C5-C12-C13 -46°, 24.8
4: F1-C2-C5-C6 83°; C2-C5-C6-C7 -54°; C2-C5-C12-C13 -46°; C5 on C12 axial; O23 on C12 equatorial; N16 on C15 equatorial; O18 on C19 axial; N21 on C20 equatorial, 27.6